# Bonds broken and formed, computed (gas phase, 298.15 K, bond dissociation enthalpies in kcal/mol, machine-learned potential, ±0.5 kcal/mol)

C#CC1CNCCO1 + ClCl (chlorine) → Cl (hydrogen chloride) + C#CC1(Cl)CNCCO1; broken H-C in C#CC1CNCCO1 86.0, Cl-Cl in ClCl (chlorine) 57.8; formed H-Cl in Cl (hydrogen chloride) 103.0, C-Cl in C#CC1(Cl)CNCCO1 73.2; ΔH 143.8 - 176.2 = -32.4 kcal/mol

CC(F)OC(F)(F)F + ClCl (chlorine) → Cl (hydrogen chloride) + CC(F)(Cl)OC(F)(F)F; broken H-C in CC(F)OC(F)(F)F 101.3, Cl-Cl in ClCl (chlorine) 57.8; formed H-Cl in Cl (hydrogen chloride) 103.0, C-Cl in CC(F)(Cl)OC(F)(F)F 82.2; ΔH 159.1 - 185.2 = -26.1 kcal/mol

CC(=O)NC=CN(C)C + N (ammonia) → CC(N)=O (acetamide) + CN(C)C=CN; broken C-N in CC(=O)NC=CN(C)C 75.5, N-H in N (ammonia) 107.2; formed C-N in CC(N)=O (acetamide) 98.0, N-H in CN(C)C=CN 80.4; ΔH 182.7 - 178.4 = 4.3 kcal/mol